Calculated conformers of NC(=O)C(=O)C(N)=O (isolated molecules, atoms numbered as in the SMILES, hydrogens last, ±0.4 kJ/mol)

conformer	shape	relative energy (kJ/mol)
1	H9-N1-C2-O3 179°; N1-C2-C4-O5 1°; C2-C4-C6-N7 1°; C4-C6-N7-H11 -180°; hydrogen bond N7-H···O3 1.90 Å	0.0
2	H9-N1-C2-O3 6°; N1-C2-C4-O5 33°; C2-C4-C6-N7 -145°; C4-C6-N7-H11 -170°	10.9